Conformers (computed, gas phase, atoms numbered as in the SMILES, hydrogens last, ±0.1 kcal/mol):

c1nc2ccc(Cc3ccc4c(c3)NCC4)cc2[nH]1

conformer: shape | relative energy (kcal/mol)
1: C5-C6-C7-C8 157°; C6-C7-C8-C9 103° | 0.00
2: C5-C6-C7-C8 126°; C6-C7-C8-C9 118° | 0.15
3: C5-C6-C7-C8 -55°; C6-C7-C8-C9 116° | 0.15
4: C5-C6-C7-C8 -63°; C6-C7-C8-C9 117° | 0.16
5: C5-C6-C7-C8 64°; C6-C7-C8-C9 -135° | 0.33

CC(=O)C[C@H]1CC[C@H](C(N)=O)CC1

1: C1-C2-C4-C5 -167°; C2-C4-C5-C6 69°; C7-C8-C9-N10 108°; C8-C9-N10-H25 -2°; C4 on C5 equatorial; C9 on C8 equatorial | 0.00
2: C1-C2-C4-C5 58°; C2-C4-C5-C6 60°; C7-C8-C9-N10 118°; C8-C9-N10-H25 -180°; C4 on C5 equatorial; C9 on C8 equatorial | 0.38
3: C1-C2-C4-C5 62°; C2-C4-C5-C6 58°; C7-C8-C9-N10 118°; C8-C9-N10-H25 -179°; C4 on C5 equatorial; C9 on C8 equatorial | 0.40
4: C1-C2-C4-C5 -170°; C2-C4-C5-C6 69°; C7-C8-C9-N10 -62°; C8-C9-N10-H25 174°; C4 on C5 equatorial; C9 on C8 equatorial | 0.93
5: C1-C2-C4-C5 107°; C2-C4-C5-C6 -55°; C7-C8-C9-N10 130°; C8-C9-N10-H25 4°; C4 on C5 equatorial; C9 on C8 equatorial | 1.37

N#CCCO/C=C/CN

1: C2-C3-C4-O5 -179°; C3-C4-O5-C6 -180°; C4-O5-C6-C7 0°; C6-C7-C8-N9 115°; C7-C8-N9-H18 65° | 0.00
2: C2-C3-C4-O5 66°; C3-C4-O5-C6 -179°; C4-O5-C6-C7 0°; C6-C7-C8-N9 117°; C7-C8-N9-H18 65° | 0.61
3: C2-C3-C4-O5 178°; C3-C4-O5-C6 79°; C4-O5-C6-C7 2°; C6-C7-C8-N9 120°; C7-C8-N9-H18 -67° | 0.69
4: C2-C3-C4-O5 -66°; C3-C4-O5-C6 179°; C4-O5-C6-C7 0°; C6-C7-C8-N9 9°; C7-C8-N9-H18 -173° | 1.11
5: C2-C3-C4-O5 -179°; C3-C4-O5-C6 79°; C4-O5-C6-C7 3°; C6-C7-C8-N9 -9°; C7-C8-N9-H18 -71° | 1.61

C[C@@H]1CC[C@@](B(O)O)([N+](=O)[O-])[C@@](C)(C(=O)Nc2nc(C#N)co2)C1

1: C4-C5-B6-O7 -43°; C5-B6-O7-H33 180°; C5-B6-O8-H34 5°; C4-C5-N9-O10 -16°; C5-C12-C14-O15 9°; C1 on C2 equatorial; B6 on C5 axial; N9 on C5 equatorial; C13 on C12 equatorial; C14 on C12 axial; hydrogen bond O8-H···O11 2.06 Å | 0.00
2: C4-C5-B6-O7 100°; C5-B6-O7-H33 1°; C5-B6-O8-H34 174°; C4-C5-N9-O10 136°; C5-C12-C14-O15 -30°; hydrogen bond O7-H···O11 2.12 Å | 0.64
3: C4-C5-B6-O7 -11°; C5-B6-O7-H33 6°; C5-B6-O8-H34 -177°; C4-C5-N9-O10 101°; C5-C12-C14-O15 133°; hydrogen bond N16-H···O8 1.87 Å | 3.94
4: C4-C5-B6-O7 170°; C5-B6-O7-H33 -175°; C5-B6-O8-H34 -179°; C4-C5-N9-O10 99°; C5-C12-C14-O15 133°; hydrogen bond N16-H···O7 1.88 Å | 5.71